Calculated electron affinities of radicals (gas phase, 298.15 K, ±0.6 kcal/mol):

radical	anion	electron affinity (kcal/mol)
[NH]Cc1ccc2ccc(C(F)(F)F)cc2n1	[NH-]Cc1ccc2ccc(C(F)(F)F)cc2n1	36.0
C=Cc1ccc2c(c1)[N]C=C2[N+](=O)[O-]	C=Cc1ccc2c([N+](=O)[O-])c[n-]c2c1	80.9
[O]B(OC=O)n1nncc1SCCSc1ccccn1	O=COB([O-])n1nncc1SCCSc1ccccn1	98.2
[CH2]S(=O)(=O)C(=O)C(=CC=C)c1ccco1	C=CC=C(C(=O)S([CH2-])(=O)=O)c1ccco1	63.2